Calculated geometry (isolated molecules, Å, at the energy minimum)

20
C5H11BO2S
S 0.4773 0.3831 1.9938
H 0.6808 1.4044 -2.3181
C 0.8697 0.4806 -1.7747
H 0.1588 -1.6540 1.1102
B -0.4965 -1.4511 -0.7027
H 2.2504 -0.1871 -0.2189
C -1.2522 0.6648 2.4133
C 1.7384 0.7260 -0.5235
H -1.3906 0.3704 3.4503
O -0.1706 -2.2027 0.3814
C 0.4352 0.9096 0.2711
H 0.1253 1.9556 0.2521
H 1.1986 -0.2836 -2.4742
H -1.2775 0.5515 -1.1249
C -0.3217 0.1154 -0.8303
H -1.9021 0.0621 1.7817
H 2.4451 1.5517 -0.5285
H -1.0653 -3.0312 -1.6604
O -1.0031 -2.0839 -1.8021
H -1.4999 1.7184 2.3044
SMILES: CS[C@H]1CC[C@H]1B(O)O

27
C9H14FNOSi
H 1.5965 2.2470 0.2119
H -2.5986 1.9419 0.7657
C -0.6884 0.9822 1.0238
C -2.0315 -0.6407 2.8340
F -2.6793 -1.4282 3.7081
O 0.1115 1.5982 -1.7672
H -3.7937 0.4739 2.3729
H -0.1688 -1.6298 3.1725
C 0.0480 -1.3247 -1.4221
C -0.0175 -0.0319 1.7195
H -0.8675 -0.7531 -1.2911
H 0.0088 -1.8423 -2.3910
H -0.5233 3.3789 -0.1879
C -0.6782 -0.8474 2.6293
H 2.5209 -1.9579 -0.8252
C 2.4328 -1.1617 -1.5626
H 0.7361 0.3703 -3.2437
H 2.4766 -1.6188 -2.5616
H 2.0431 1.1611 -2.3251
H 1.0367 -0.1933 1.5365
Si 0.1837 2.0853 -0.1923
C -2.0540 1.1574 1.2763
C 1.0646 0.6803 -2.2431
C -2.7396 0.3469 2.1760
N 1.1963 -0.4352 -1.3351
H 0.1029 -2.0684 -0.6289
H 3.2820 -0.4900 -1.4496
SMILES: CN(C)CO[SiH2]c1ccc(F)cc1

25
C10H12O3
H 0.2354 -1.6468 1.4020
O -2.3118 -0.3260 -1.3011
C -0.3256 -0.8051 1.8180
H 3.9194 2.9318 2.2355
H 0.7963 1.0758 0.4050
H -0.7235 -1.5736 -0.7908
H -0.8228 -1.1389 2.7265
H 4.1229 1.3202 1.3466
O -1.6206 -1.8073 -2.8635
C 2.9978 -1.2001 0.2390
H -3.4793 -0.7944 -4.3186
C -3.3773 -0.2469 -3.3891
C -2.3408 -0.9068 -2.5357
C 1.4163 0.7134 1.2344
H -2.0069 0.4771 1.1236
C -1.3224 -0.3064 0.8232
C 3.4696 2.0520 1.8003
H 1.5035 2.6135 2.2885
H -4.3263 -0.2077 -2.8602
C 2.3004 -0.3300 0.6965
C 2.1518 1.8808 1.8255
H 3.6185 -1.9631 -0.1614
O 0.5687 0.2120 2.2589
H -3.0697 0.7769 -3.5943
C -1.3739 -0.8004 -0.4088
SMILES: C#C[C@H](C=C)OC/C=C/OC(C)=O

18
C7H6N2O2S
H -2.3093 1.8723 -0.0826
O 0.0747 2.3992 1.3272
C 1.6785 -2.1161 -0.0458
C 1.0486 -1.0888 -0.6996
C 1.3940 -0.5930 -1.9866
N -0.8187 0.4902 -0.4249
C -0.1540 -1.1547 1.2917
O -1.6543 2.0577 2.5981
H 2.5073 -2.6995 -0.4074
H -2.3537 0.4347 0.9680
H 1.8886 0.2637 -4.0288
H -0.3458 1.0818 -1.0895
H -0.8468 -0.9349 2.0861
C -1.7108 1.1326 0.4406
C -0.0209 -0.5360 0.0793
N -1.0219 1.9302 1.5623
C 1.6487 -0.1259 -3.0708
S 0.9955 -2.4133 1.4827
SMILES: C#Cc1cscc1NC[N+](=O)[O-]

17
C4H10OSSi
C 0.3901 -2.1457 0.8007
H -2.3107 1.2510 0.2431
C 1.4714 -2.1363 -0.2648
C -1.2904 1.6034 0.3964
O 0.7058 0.6313 1.2843
Si -0.6781 2.4446 -1.1769
H -1.2811 2.3380 1.2023
H -0.0148 -3.1447 0.9535
H 0.7664 -1.7734 1.7512
C -0.3802 0.4738 0.7775
H 0.6262 3.0789 -0.9252
H 2.2995 -2.7773 0.0381
H 1.8552 -1.1286 -0.4066
H -1.6626 3.4676 -1.5758
H 1.0841 -2.4997 -1.2149
S -1.0336 -1.1237 0.3660
H -0.5475 1.4408 -2.2488
SMILES: CCSC(=O)C[SiH3]

21
C8H9NO2S
S 0.0941 0.3805 -1.9293
H 1.7081 -2.0461 0.9101
C 0.0912 -0.6917 0.5696
H 4.3001 0.0815 -0.2147
C -2.3514 0.4015 1.1163
H 0.0322 -1.5052 2.5432
C -1.1353 1.4609 -2.6678
O 3.6385 -0.6096 -0.3447
C -1.7341 -0.3562 2.0947
H 1.4581 -1.6695 -0.7812
H -2.0940 0.9572 -2.7322
C 1.4388 -1.2426 0.2221
N -1.8171 0.6279 -0.0904
H -2.2081 -0.5084 3.0524
H -3.3188 0.8528 1.2926
C -0.4892 -0.9088 1.8058
C 2.5363 -0.2063 0.3193
H -0.7613 1.6924 -3.6623
O 2.4793 0.8259 0.9287
H -1.2385 2.3689 -2.0829
C -0.6290 0.0950 -0.3493
SMILES: CSc1ncccc1CC(=O)O